Reaction enthalpies from bond strengths, computed (isolated molecules, 298.15 K, bond dissociation enthalpies in kcal/mol, ±0.5 kcal/mol):

CC(C)C1C=CC1 + water (O) → CC(C)C1CC=C1O + hydrogen ([H][H])
Broken: C-H in CC(C)C1C=CC1 111.1, O-H in water (O) 118.6
Formed: C-O in CC(C)C1CC=C1O 113.0, H-H in hydrogen ([H][H]) 104.1
ΔH = 229.7 - 217.1 = 12.6 kcal/mol

benzyloxirane (c1ccc(CC2CO2)cc1) + bromine (BrBr) → BrCc1ccccc1 + bromooxirane (BrC1CO1)
Broken: C-C in benzyloxirane (c1ccc(CC2CO2)cc1) 84.1, Br-Br in bromine (BrBr) 46.0
Formed: C-Br in BrCc1ccccc1 58.5, C-Br in bromooxirane (BrC1CO1) 74.2
ΔH = 130.1 - 132.7 = -2.6 kcal/mol